# Enthalpies of isomers, computed (gas phase, 298.15 K, ±1 kJ/mol)

## C3H6N2

isomer: relative enthalpy (kJ/mol)
N#CCCN: 0.0
N=C/C=C\N: 26.2
C1=NNCC1: 88.0

## C10H11Cl

CCc1cccc(/C=C/Cl)c1: 0.0
CCc1cccc(/C=C\Cl)c1: 3.8